## Computed tautomers (gas phase, 298.15 K, machine-learned potential, ±0.4 kcal/mol)

tautomer A: tautomer B, ΔH (A to B) (kcal/mol), ΔG (A to B) (kcal/mol)
- Nc1nc(O)[nH]c1O: NC1NC(=O)NC1=O, -29.0, -29.4
- NC1N=C(O)NC1=O: NC1NC(=O)NC1=O, -17.8, -18.2
- NC1NC(=O)N=C1O: NC1NC(=O)NC1=O, -16.4, -16.7
- Nc1[nH]c(=O)[nH]c1O: NC1NC(=O)NC1=O, -24.6, -24.0